Conformers of FC(F)(F)[C@H]1C[C@@H]2CC[C@H](S)C[C@H]2C1, calculated (isolated molecules, atoms numbered as in the SMILES, hydrogens last, from a machine-learned potential, ±0.4 kJ/mol)

| conformer | shape | relative energy (kJ/mol) |
| --- | --- | --- |
| 1 | F1-C2-C5-C6 64°; C9-C10-S11-H24 62°; C6 on C7 equatorial; S11 on C10 axial; C14 on C13 equatorial | 0.0 |
| 2 | F1-C2-C5-C6 64°; C9-C10-S11-H24 174°; C6 on C7 equatorial; S11 on C10 axial; C14 on C13 equatorial | 0.1 |
| 3 | F1-C2-C5-C6 -56°; C9-C10-S11-H24 -59°; C6 on C7 equatorial; S11 on C10 axial; C14 on C13 equatorial | 0.9 |
| 4 | F1-C2-C5-C6 -176°; C9-C10-S11-H24 65° | 21.7 |
| 5 | F1-C2-C5-C6 -56°; C9-C10-S11-H24 -64° | 22.1 |